## Bonds broken and formed, computed (isolated molecules, 298.15 K, bond dissociation enthalpies in kcal/mol, ±0.6 kcal/mol)

CC(=O)OC(CCS)CC1CC1 + N → NC1CC1 + CC(=O)OC(C)CCS; broken C-C in CC(=O)OC(CCS)CC1CC1 99.8, N-H in N 107.2; formed C-N in NC1CC1 95.6, C-H in CC(=O)OC(C)CCS 104.0; ΔH 207.0 - 199.6 = 7.4 kcal/mol